# Tautomeric equilibria (calculated, gas phase, 298.15 K, machine-learned potential, ±2 kJ/mol)

tautomer A	tautomer B	ΔH (A to B) (kJ/mol)	ΔG (A to B) (kJ/mol)
CC(=O)c1ncccc1C(=N)O	CC(=O)c1ncccc1C(N)=O	-48.5	-50.5
C=C(O)c1ncccc1C(=N)O	CC(=O)c1ncccc1C(N)=O	-93.0	-96.8
C=C(O)c1ncccc1C(N)=O	CC(=O)c1ncccc1C(N)=O	-40.9	-43.8
N=C1C=CC(=C2CCCC2)C=C1	Nc1ccc(C2=CCCC2)cc1	-72.7	-73.8
O=S(=O)(NCC1CC1)C1=CC=CC(=S)C1	O=S(=O)(NCC1CC1)c1cccc(S)c1	-100.6	-100.8
C#CC=C(O)CC(C)(C)C	C#CCC(=O)CC(C)(C)C	-10.0	-11.5
C#CCC(O)=CC(C)(C)C	C#CCC(=O)CC(C)(C)C	-46.5	-47.0
C=C(O)OC1CCN(C(C)(C)C)C1	CC(=O)OC1CCN(C(C)(C)C)C1	-107.3	-111.0
CC(C)(C)C1C=C(O)OC1	CC(C)(C)C1COC(=O)C1	-96.1	-96.0
N#Cc1ccc(C2NC(O)=NC2=O)cc1	N#Cc1ccc(C2NC(=O)NC2=O)cc1	-72.9	-73.7
N#Cc1ccc(-c2[nH]c(O)nc2O)cc1	N#Cc1ccc(C2NC(=O)NC2=O)cc1	-84.9	-85.1
N#Cc1ccc(-c2[nH]c(=O)[nH]c2O)cc1	N#Cc1ccc(C2NC(=O)NC2=O)cc1	-74.8	-73.9
N#Cc1ccc(C2N=C(O)N=C2O)cc1	N#Cc1ccc(C2NC(=O)NC2=O)cc1	-112.5	-114.2
CC(C)(C)C(N)=C(O)NCC(N)=O	CC(C)(C)C(N)C(=O)NCC(N)=O	-125.9	-123.2
CC(C)(C)C(N)=C(O)NCC(=N)O	CC(C)(C)C(N)C(=O)NCC(N)=O	-181.8	-180.5
CC(C)(C)C(N)C(O)=NC=C(N)O	CC(C)(C)C(N)C(=O)NCC(N)=O	-125.7	-125.3
CC(C)(C)C(=N)C(O)NC=C(N)O	CC(C)(C)C(N)C(=O)NCC(N)=O	-177.1	-177.9
CS(=O)(=O)CN=C(O)C(N)F	CS(=O)(=O)CNC(=O)C(N)F	-48.0	-50.7
CS(=O)(=O)CNC(O)C(=N)F	CS(=O)(=O)CNC(=O)C(N)F	-79.8	-82.2
CS(=O)(=O)CNC(O)=C(N)F	CS(=O)(=O)CNC(=O)C(N)F	-119.8	-120.1
C=C(O)c1ccc2ccc(CN)nc2c1	CC(=O)c1ccc2ccc(CN)nc2c1	-53.0	-54.5
O=CN=C(O)N=C(O)C1CCSCS1	O=CNC(=O)NC(=O)C1CCSCS1	-69.3	-74.2
O=CN=C(O)NC(O)=C1CCSCS1	O=CNC(=O)NC(=O)C1CCSCS1	-84.3	-87.8
O=CNC(=O)N=C(O)C1CCSCS1	O=CNC(=O)NC(=O)C1CCSCS1	-20.9	-22.4
O=C(N=CO)N=C(O)C1CCSCS1	O=CNC(=O)NC(=O)C1CCSCS1	-84.1	-86.3
CC(C)(C)CN=C(O)OCS	CC(C)(C)CNC(=O)OCS	-87.8	-88.7